Vibrations, calculated (isolated molecules, harmonic)

COc1ccncc1C(C)C, C9H13NO

Vibrational wavenumbers, cm⁻¹: 62, 103, 118, 172, 214, 243, 272, 278, 291, 322, 349, 414, 479, 509, 566, 597, 619, 753, 777, 828, 828, 914, 934, 943, 978, 987, 1068, 1081, 1106, 1136, 1163, 1183, 1208, 1217, 1235, 1272, 1320, 1344, 1346, 1381, 1401, 1422, 1448, 1480, 1495, 1498, 1508, 1514, 1517, 1520, 1538, 1621, 1638, 3029, 3032, 3035, 3046, 3100, 3104, 3110, 3117, 3126, 3161, 3170, 3186, 3224
Zero-point energy: 129.6 kcal/mol
Entropy at 298.15 K (vibrations below 60 cm^-1 counted as 60): 423.3 J/(mol K)
Rotational constants (GHz): 1.358, 1.069, 0.655

COc1ccncc1C1CC1, C9H11NO

Vibrational wavenumbers, cm⁻¹: 45, 106, 119, 154, 210, 266, 269, 340, 372, 455, 509, 549, 595, 616, 747, 767, 802, 823, 829, 841, 918, 940, 951, 989, 1054, 1064, 1081, 1082, 1104, 1130, 1183, 1190, 1203, 1209, 1220, 1241, 1272, 1327, 1339, 1410, 1444, 1474, 1480, 1508, 1514, 1516, 1541, 1620, 1640, 3028, 3100, 3147, 3154, 3161, 3163, 3171, 3178, 3225, 3234, 3247
Zero-point energy: 115.6 kcal/mol
Entropy at 298.15 K (vibrations below 60 cm^-1 counted as 60): 408.1 J/(mol K)
Rotational constants (GHz): 1.448, 1.091, 0.652

COc1ccncc1CO, C7H9NO2

Vibrational wavenumbers, cm⁻¹: 91, 107, 136, 197, 236, 274, 307, 353, 426, 454, 494, 549, 589, 658, 765, 784, 829, 861, 941, 975, 993, 1063, 1079, 1085, 1184, 1191, 1213, 1223, 1227, 1280, 1319, 1346, 1380, 1431, 1452, 1480, 1506, 1508, 1517, 1537, 1628, 1644, 3021, 3036, 3110, 3111, 3165, 3166, 3177, 3227, 3825
Zero-point energy: 97.4 kcal/mol
Entropy at 298.15 K (vibrations below 60 cm^-1 counted as 60): 391.6 J/(mol K)
Rotational constants (GHz): 1.710, 1.369, 0.796

COc1ccncc1N(C)C, C8H12N2O

Vibrational wavenumbers, cm⁻¹: 84, 107, 123, 181, 219, 231, 272, 292, 319, 346, 376, 384, 494, 517, 555, 605, 623, 751, 773, 826, 830, 920, 969, 972, 1077, 1080, 1091, 1125, 1179, 1182, 1187, 1200, 1215, 1246, 1280, 1325, 1337, 1371, 1442, 1447, 1472, 1482, 1496, 1504, 1507, 1512, 1517, 1527, 1552, 1617, 1630, 2962, 2972, 3028, 3083, 3089, 3100, 3132, 3162, 3170, 3174, 3198, 3225
Zero-point energy: 122.5 kcal/mol
Entropy at 298.15 K (vibrations below 60 cm^-1 counted as 60): 417.1 J/(mol K)
Rotational constants (GHz): 1.377, 1.134, 0.662

COc1ccncc1OC, C7H9NO2

Vibrational wavenumbers, cm⁻¹: 86, 108, 171, 194, 240, 276, 286, 325, 380, 470, 490, 588, 609, 609, 761, 782, 827, 842, 902, 965, 1065, 1080, 1100, 1183, 1183, 1201, 1215, 1226, 1276, 1287, 1338, 1353, 1449, 1479, 1484, 1507, 1508, 1516, 1517, 1558, 1632, 1632, 3023, 3028, 3092, 3099, 3162, 3165, 3176, 3203, 3226
Zero-point energy: 97.0 kcal/mol
Entropy at 298.15 K (vibrations below 60 cm^-1 counted as 60): 391.8 J/(mol K)
Rotational constants (GHz): 1.716, 1.355, 0.765

COc1ccncc1S(C)(=O)=O, C7H9NO3S

Vibrational wavenumbers, cm⁻¹: 62, 93, 114, 149, 195, 208, 252, 258, 278, 313, 331, 361, 433, 506, 524, 540, 585, 600, 719, 757, 791, 833, 833, 965, 979, 980, 1009, 1065, 1074, 1126, 1182, 1190, 1206, 1218, 1275, 1311, 1333, 1350, 1380, 1437, 1458, 1469, 1478, 1509, 1515, 1527, 1615, 1627, 3038, 3063, 3115, 3167, 3174, 3177, 3185, 3205, 3230
Zero-point energy: 100.6 kcal/mol
Entropy at 298.15 K (vibrations below 60 cm^-1 counted as 60): 439.0 J/(mol K)
Rotational constants (GHz): 1.186, 0.793, 0.533